Reaction enthalpies from bond strengths (calculated, isolated molecules, 298.15 K, bond dissociation enthalpies in kJ/mol, from a machine-learned potential, ±2 kJ/mol)

COC(=O)C=CB(O)O + F -> CF + O=C(O)C=CB(O)O; broken C-O in COC(=O)C=CB(O)O 381, F-H in F 570; formed C-F in CF 461, O-H in O=C(O)C=CB(O)O 470; ΔH 951 - 931 = 20 kJ/mol